Computed forces (±0.009 eV/Å), one bond to hydrogen stretched or pressed. Atoms in the order of the SMILES, hydrogens last

| molecule | bond | relaxed length (Å) | length (Å) | force on H, away from its neighbour (eV/Å) | energy above the relaxed shape (eV) |
| --- | --- | --- | --- | --- | --- |
| CC(=N)OCN(C)C | C8–H18 | 1.096 | 1.008 | 3.618 | 0.147 |
| O=C(CC(F)(F)F)O/N=C/Cl | C3–H12 | 1.088 | 1.415 | -4.639 | 1.023 |